Conformers, computed (gas phase, atoms numbered as in the SMILES, hydrogens last, ±0.4 kJ/mol):

CN[C@@]12CC[C@H]1C[C@@](/C(=N/O)C(=O)OC)(P(C)C)[C@]2(NO)C(C)=O:

conformer: shape, ΔE (kJ/mol)
- 1: C1-N2-C3-C4 66°; C7-C8-C9-N10 -172°; C9-N10-O11-H36 -174°; C8-C9-C12-O13 89°; C9-C12-O14-C15 -179°; hydrogen bond O21-H···N10 1.93 Å, 0.0
- 2: C1-N2-C3-C4 25°; C7-C8-C9-N10 -3°; C9-N10-O11-H36 175°; C8-C9-C12-O13 54°; C9-C12-O14-C15 176°, 14.1
- 3: C1-N2-C3-C4 52°; C7-C8-C9-N10 -5°; C9-N10-O11-H36 174°; C8-C9-C12-O13 56°; C9-C12-O14-C15 -179°, 17.7
- 4: C1-N2-C3-C4 43°; C7-C8-C9-N10 180°; C9-N10-O11-H36 180°; C8-C9-C12-O13 86°; C9-C12-O14-C15 -179°, 18.1
- 5: C1-N2-C3-C4 48°; C7-C8-C9-N10 174°; C9-N10-O11-H36 -180°; C8-C9-C12-O13 -80°; C9-C12-O14-C15 177°; hydrogen bond N20-H···N2 2.15 Å, 23.2

CN[C@@]12CC[C@@H]1C[C@H](CCCn1cc(F)c(F)n1)C2:

- 1: C1-N2-C3-C4 59°; C7-C8-C9-C10 177°; C8-C9-C10-C11 -178°; C9-C10-C11-N12 -60°; C10-C11-N12-C13 107°, 0.0
- 2: C1-N2-C3-C4 59°; C7-C8-C9-C10 61°; C8-C9-C10-C11 178°; C9-C10-C11-N12 177°; C10-C11-N12-C13 96°, 2.9
- 3: C1-N2-C3-C4 -170°; C7-C8-C9-C10 65°; C8-C9-C10-C11 178°; C9-C10-C11-N12 61°; C10-C11-N12-C13 -110°, 7.2
- 4: C1-N2-C3-C4 76°; C7-C8-C9-C10 -177°; C8-C9-C10-C11 -61°; C9-C10-C11-N12 -57°; C10-C11-N12-C13 110°, 7.7
- 5: C1-N2-C3-C4 -162°; C7-C8-C9-C10 59°; C8-C9-C10-C11 60°; C9-C10-C11-N12 55°; C10-C11-N12-C13 -111°, 7.9